# Calculated geometry and vibrations (gas phase, Å, at the energy minimum)

## O=C(O)C/C(O)=C\C(=O)Cc1ccc(Cl)cc1, C12H11ClO4

28
C12H11ClO4
O 1.96 3.28 3.20
C 1.28 2.31 3.49
O 1.23 1.83 4.73
C 0.42 1.51 2.56
C 0.38 1.95 1.12
O 1.13 2.99 0.74
C -0.38 1.33 0.19
C -1.24 0.19 0.46
O -1.37 -0.34 1.55
C -1.98 -0.37 -0.75
C -1.04 -1.21 -1.58
C -0.55 -2.41 -1.06
C 0.34 -3.18 -1.79
C 0.75 -2.75 -3.05
Cl 1.86 -3.71 -3.96
C 0.28 -1.56 -3.58
C -0.61 -0.79 -2.83
H 1.81 2.39 5.27
H 0.74 0.47 2.62
H -0.59 1.48 2.97
H 1.60 3.34 1.52
H -0.33 1.72 -0.82
H -2.38 0.44 -1.35
H -2.80 -0.97 -0.37
H -0.86 -2.73 -0.08
H 0.72 -4.12 -1.40
H 0.61 -1.24 -4.56
H -0.99 0.13 -3.25

Vibrational wavenumbers, cm⁻¹: 8, 18, 26, 47, 54, 92, 125, 131, 172, 234, 272, 274, 344, 359, 390, 393, 415, 421, 449, 505, 538, 575, 600, 642, 658, 668, 706, 710, 757, 779, 824, 842, 845, 847, 874, 936, 955, 960, 964, 976, 985, 1036, 1101, 1119, 1130, 1177, 1197, 1213, 1225, 1230, 1285, 1298, 1312, 1330, 1338, 1356, 1412, 1439, 1448, 1482, 1497, 1530, 1621, 1645, 1656, 1726, 1789, 3061, 3079, 3105, 3124, 3178, 3183, 3194, 3211, 3212, 3519, 3762
Zero-point energy: 554 kJ/mol
Entropy at 298.15 K (vibrations below 60 cm^-1 counted as 60): 541.2 J/(mol K)
Rotational constants (GHz): 0.810, 0.155, 0.149

## O=C(O)C/C(O)=C/C(=O)Cc1ccncc1, C11H11NO4

27
C11H11NO4
O 3.86 -2.23 0.48
C 3.16 -2.86 -0.26
O 3.60 -3.92 -0.97
C 1.71 -2.58 -0.57
C 1.09 -1.70 0.46
O 0.84 -2.33 1.59
C 0.81 -0.38 0.26
C 0.22 0.40 1.32
O -0.06 -0.08 2.42
C -0.09 1.86 1.04
C -1.30 1.96 0.15
C -1.22 2.48 -1.14
C -2.37 2.53 -1.92
N -3.56 2.11 -1.51
C -3.63 1.62 -0.27
C -2.54 1.52 0.59
H 4.53 -4.02 -0.75
H 1.17 -3.52 -0.63
H 1.67 -2.11 -1.56
H 0.45 -1.65 2.21
H 1.04 0.07 -0.69
H -0.27 2.35 2.00
H 0.77 2.33 0.56
H -0.28 2.84 -1.53
H -2.33 2.94 -2.92
H -4.61 1.28 0.06
H -2.66 1.10 1.58

Vibrational wavenumbers, cm⁻¹: 9, 23, 29, 33, 56, 92, 139, 186, 209, 243, 318, 323, 383, 389, 395, 482, 524, 525, 549, 578, 639, 662, 678, 729, 750, 781, 786, 821, 875, 888, 899, 922, 934, 949, 978, 981, 986, 1005, 1008, 1092, 1102, 1134, 1161, 1194, 1214, 1230, 1244, 1259, 1278, 1310, 1322, 1371, 1405, 1422, 1446, 1458, 1475, 1480, 1531, 1611, 1645, 1658, 1703, 1830, 3065, 3078, 3128, 3132, 3170, 3175, 3189, 3194, 3220, 3231, 3772
Zero-point energy: 548 kJ/mol
Entropy at 298.15 K (vibrations below 60 cm^-1 counted as 60): 513.5 J/(mol K)
Rotational constants (GHz): 1.128, 0.223, 0.208

## O=C(O)C/C(O)=C\C(=O)Cc1ccncc1, C11H11NO4

27
C11H11NO4
O -2.43 0.42 4.04
C -2.86 0.01 2.98
O -3.95 -0.75 2.91
C -2.29 0.28 1.62
C -0.97 1.00 1.57
O -0.46 1.51 2.70
C -0.27 1.18 0.43
C -0.70 0.70 -0.88
O -1.77 0.14 -1.10
C 0.30 0.90 -2.01
C 1.43 -0.08 -1.88
C 2.71 0.31 -1.50
C 3.70 -0.65 -1.37
N 3.51 -1.96 -1.57
C 2.27 -2.33 -1.93
C 1.22 -1.44 -2.09
H -4.28 -0.87 3.81
H -2.23 -0.66 1.07
H -3.04 0.85 1.06
H -1.04 1.26 3.45
H 0.68 1.69 0.50
H -0.23 0.74 -2.95
H 0.69 1.92 -1.99
H 2.94 1.35 -1.33
H 4.71 -0.36 -1.08
H 2.12 -3.39 -2.09
H 0.24 -1.80 -2.37

Vibrational wavenumbers, cm⁻¹: 10, 19, 27, 53, 55, 109, 129, 164, 203, 271, 302, 336, 384, 391, 416, 450, 487, 529, 542, 579, 631, 669, 678, 701, 726, 763, 774, 818, 844, 847, 878, 887, 935, 955, 964, 971, 982, 1004, 1008, 1091, 1094, 1119, 1178, 1209, 1229, 1232, 1244, 1269, 1286, 1303, 1331, 1353, 1371, 1414, 1446, 1448, 1482, 1496, 1530, 1610, 1645, 1658, 1728, 1789, 3062, 3070, 3114, 3128, 3170, 3172, 3189, 3193, 3194, 3518, 3762
Zero-point energy: 548 kJ/mol
Entropy at 298.15 K (vibrations below 60 cm^-1 counted as 60): 514.3 J/(mol K)
Rotational constants (GHz): 1.042, 0.229, 0.225

## O=C(O)CCC(=O)/C=C(\O)CCO, C8H12O5

25
C8H12O5
O 0.46 0.06 1.90
C -0.10 -0.82 2.50
O 0.43 -1.41 3.58
C -1.43 -1.42 2.14
C -2.08 -0.70 0.96
C -1.23 -0.86 -0.28
O -0.87 -2.01 -0.61
C -0.81 0.31 -0.99
C 0.19 0.23 -1.92
O 0.69 -0.93 -2.32
C 0.91 1.42 -2.42
C 2.11 1.71 -1.50
O 1.71 2.13 -0.21
H 1.29 -0.99 3.73
H -1.27 -2.47 1.90
H -2.07 -1.39 3.03
H -3.05 -1.16 0.76
H -2.23 0.35 1.19
H -1.14 1.28 -0.66
H 0.20 -1.63 -1.82
H 1.28 1.22 -3.43
H 0.26 2.29 -2.43
H 2.68 2.53 -1.92
H 2.75 0.83 -1.45
H 1.31 1.39 0.26

Vibrational wavenumbers, cm⁻¹: 38, 40, 54, 70, 106, 139, 159, 184, 241, 256, 298, 362, 384, 452, 458, 483, 508, 518, 616, 632, 654, 716, 749, 803, 831, 863, 884, 936, 944, 970, 989, 1017, 1057, 1068, 1089, 1154, 1179, 1197, 1214, 1229, 1249, 1257, 1324, 1352, 1379, 1393, 1418, 1420, 1429, 1462, 1474, 1478, 1487, 1516, 1648, 1687, 1804, 3030, 3064, 3067, 3072, 3111, 3115, 3126, 3132, 3211, 3230, 3768, 3781
Zero-point energy: 532 kJ/mol
Entropy at 298.15 K (vibrations below 60 cm^-1 counted as 60): 484.9 J/(mol K)
Rotational constants (GHz): 1.145, 0.529, 0.418